# Computed dissociation curves (gas phase, molecules kept rigid in the shapes that they have in contact, zero with the same shapes far apart, from a machine-learned potential, ±0.4 kJ/mol)

## aniline (Nc1ccccc1) and chlorobenzene (Clc1ccccc1), C···Cl

| distance (Å) | interaction energy (kJ/mol) |
| --- | --- |
| 3.32 | -12 |
| 3.52 | -20 |
| 3.72 | -21 |
| 3.92 | -20 |
| 4.12 | -18 |
| 4.42 | -15 |
| 4.72 | -11 |
| 5.22 | -7 |
| 5.72 | -4 |
| 6.72 | -2 |
| 7.72 | -1 |
| 9.72 | 0 |

## PCC1CC1 and hydrogen chloride (Cl), P···H

| distance (Å) | interaction energy (kJ/mol) |
| --- | --- |
| 2.05 | -12 |
| 2.25 | -20 |
| 2.45 | -22 |
| 2.65 | -21 |
| 2.85 | -18 |
| 3.15 | -14 |
| 3.45 | -11 |
| 3.95 | -7 |
| 4.45 | -4 |
| 5.45 | -2 |
| 6.45 | -1 |
| 8.45 | 0 |

## C=COCC and methanol (CO), O···H

| distance (Å) | interaction energy (kJ/mol) |
| --- | --- |
| 1.54 | -7 |
| 1.74 | -22 |
| 1.94 | -25 |
| 2.14 | -24 |
| 2.34 | -20 |
| 2.64 | -15 |
| 2.94 | -11 |
| 3.44 | -7 |
| 3.94 | -4 |
| 4.94 | -2 |
| 5.94 | -1 |
| 7.94 | 0 |

## CO[C@@H](C)C#N and ethanol (CCO), C···O

| distance (Å) | interaction energy (kJ/mol) |
| --- | --- |
| 2.90 | -11 |
| 3.10 | -20 |
| 3.30 | -22 |
| 3.50 | -21 |
| 3.70 | -18 |
| 4.00 | -15 |
| 4.30 | -11 |
| 4.80 | -7 |
| 5.30 | -5 |
| 6.30 | -2 |
| 7.30 | -1 |
| 9.30 | -1 |

## CC(Cl)=C=O and benzonitrile (N#Cc1ccccc1), Cl···C

| distance (Å) | interaction energy (kJ/mol) |
| --- | --- |
| 3.36 | -11 |
| 3.56 | -19 |
| 3.76 | -21 |
| 3.96 | -20 |
| 4.16 | -18 |
| 4.46 | -14 |
| 4.76 | -11 |
| 5.26 | -7 |
| 5.76 | -5 |
| 6.76 | -2 |
| 7.76 | -1 |
| 9.76 | -1 |

## BCC#C and acetone (CC(C)=O), C···O

| distance (Å) | interaction energy (kJ/mol) |
| --- | --- |
| 2.73 | -9 |
| 2.93 | -18 |
| 3.13 | -20 |
| 3.33 | -19 |
| 3.53 | -17 |
| 3.83 | -13 |
| 4.13 | -10 |
| 4.63 | -6 |
| 5.13 | -4 |
| 6.13 | -2 |
| 7.13 | -1 |
| 9.13 | 0 |